## Tautomeric equilibria (calculated, isolated molecules, 298.15 K, machine-learned potential, ±2 kJ/mol)

| tautomer A | tautomer B | ΔH (A to B) (kJ/mol) | ΔG (A to B) (kJ/mol) |
| --- | --- | --- | --- |
| C#CC(=O)CC(=O)CC(=O)O | C#CC(=O)CC(O)=CC(=O)O | -6 | -2 |
| C#CC(=O)CC(=O)CC(=O)O | C#CC(=O)C=C(O)C=C(O)O | 29 | 36 |
| C#CC(=O)CC(=O)CC(=O)O | C#CC(=O)C=C(O)CC(=O)O | -10 | -6 |
| C#CC(=O)CC(=O)CC(=O)O | C#CC(O)=CC(O)=CC(=O)O | -12 | -5 |
| C#CCC(=O)CC(=O)C(C)=O | C#CC=C(O)C=C(O)C(=C)O | 56 | 63 |
| C#CCC(=O)CC(=O)C(C)=O | C#CC=C(O)CC(=O)C(=C)O | 39 | 47 |
| C#CCC(=O)CC(=O)C(C)=O | C#CCC(=O)C=C(O)C(=C)O | 21 | 28 |
| C#CCC(=O)CC(=O)C(C)=O | C#CCC(O)=CC(=O)C(C)=O | -13 | -9 |
| C#CCC(=O)CC(=O)C=O | C#CC=C(O)C=C(O)C=O | -1 | 4 |
| C#CCC(=O)CC(=O)C=O | C#CC=C(O)CC(=O)C=O | 16 | 17 |
| C#CCC(=O)CC(=O)C=O | C#CCC(=O)C=C(O)C=O | -17 | -13 |
| C#CCC(=O)CC(=O)C=O | C#CCC(O)=CC(=O)C=O | -16 | -12 |
| C#CCC(=O)CC(=O)CCO | C#CC=C(O)CC(O)=CCO | 57 | 61 |
| C#CCC(=O)CC(=O)CCO | C#CCC(=O)CC(O)=CCO | 45 | 44 |
| C#CCC(=O)CC(=O)CCO | C#CCC(=O)C=C(O)CCO | -7 | -3 |
| C#CCC(=O)CC(=O)CCO | C#CCC(O)=CC(=O)CCO | -14 | -10 |
| C#CCC(=O)CC(=O)CF | C#CCC(O)=CC(=O)CF | -16 | -12 |
| C#CCC(=O)CC(=O)CF | C#CCC(=O)C=C(O)CF | -13 | -9 |
| C#CCC(=O)CC(=O)CF | C#CC=C(O)CC(=O)CF | 20 | 21 |
| C#CCC(=O)CC(=O)CF | C#CC=C(O)C=C(O)CF | 20 | 24 |
| C#CCC(=O)CC(=O)c1ccc(Cl)cc1 | C#CCC(=O)C=C(O)c1ccc(Cl)cc1 | -14 | -12 |
| C#CCC(=O)CC(=O)c1ccc(Cl)cc1 | C#CC=C(O)C=C(O)c1ccc(Cl)cc1 | 23 | 26 |
| C#CCC(=O)CC(=O)c1ccc(Cl)cc1 | C#CCC(O)=CC(=O)c1ccc(Cl)cc1 | -15 | -12 |
| C#CCC(=O)CC(=O)c1ccc(Cl)cc1 | C#CC=C(O)CC(=O)c1ccc(Cl)cc1 | 14 | 17 |
| C=C(C)C(=O)CC(=O)OC | C=C(C)C(O)=CC(=O)OC | -12 | -7 |
| C=CC(=O)CC(=O)C(F)(F)F | C=CC(=O)C=C(O)C(F)(F)F | -24 | -20 |
| C=CC(=O)CC(=O)C(F)(F)F | C=CC(O)=CC(=O)C(F)(F)F | -28 | -25 |